## Computed deprotonation enthalpies (isolated molecules, 298.15 K, machine-learned potential, ±1.9 kJ/mol)

### NCC(O)=NO

ion formed: atom | deprotonation enthalpy (kJ/mol)
- NCC([O-])=NO: O | 1453.5

### NCCC=NO

- NCCC=N[O-]: O | 1501.8
- [NH-]CCC=NO: N | 1632.7

### O=C(O)C(CF)=NO

- O=C([O-])C(CF)=NO: O | 1332.0

### O=C(O)CC(S)=NO

- O=C(O)CC([S-])=NO: S | 1307.9
- O=C(O)[CH-]C(S)=NO: C | 1435.1

### O=C(O)CCC=NO

- O=C([O-])CCC=NO: O | 1424.2
- O=C(O)[CH-]CC=NO: C | 1519.0

### O=CC(CC1CO1)=NO

- O=CC(CC1CO1)=N[O-]: O | 1401.4

### O=[N+]([O-])CC=NO

- O=[N+]([O-])[CH-]C=NO: C | 1400.5
- O=[N+]([O-])CC=N[O-]: O | 1450.8

### OCC(=NO)C(F)(F)F

- [O-]N=C(CO)C(F)(F)F: O | 1403.8

### OCC(O)=NO

- [O-]C(CO)=NO: O | 1393.1

### ON=C(Cl)CS

- ON=C(Cl)C[S-]: S | 1435.0
- [O-]N=C(Cl)CS: O | 1453.9

### ON=C(F)CCl

- [O-]N=C(F)CCl: O | 1463.5

### ON=C(O)CC1CO1

- [O-]C(CC1CO1)=NO: O | 1446.7